# Reaction energies, computed (gas phase, 298.15 K, from a machine-learned potential, ±0.6 kcal/mol)

reaction	type	heat of reaction (kcal/mol)	ΔG (kcal/mol)
C=CCC=CCCC + Cl ⇌ C=CCCC(Cl)CCC	addition of hydrogen chloride to the C=C bond	-16.0	-5.4
C=CCC=CCCC + Br ⇌ CCCC=CCCCBr	addition of hydrogen bromide to the C=C bond	-17.9	-7.0
C=CCC=CCCC + Br ⇌ C=CCC(Br)CCCC	addition of hydrogen bromide to the C=C bond	-17.6	-7.0
C=CCC=CCCC + BrBr ⇌ CCCC=CCC(Br)CBr	addition of bromine to the C=C bond	-30.1	-18.6